Conformers, computed (gas phase, atoms numbered as in the SMILES, hydrogens last, ±0.4 kJ/mol)

O=C(CC1CCC1)c1ccc(F)cc1

conformer,shape,relative energy (kJ/mol)
1,O1-C2-C3-C4 2°; C2-C3-C4-C5 174°; O1-C2-C8-C9 178°,0.0
2,O1-C2-C3-C4 99°; C2-C3-C4-C5 -64°; O1-C2-C8-C9 -2°,1.8
3,O1-C2-C3-C4 -1°; C2-C3-C4-C5 -172°; O1-C2-C8-C9 2°,3.3

O=C(CC1CCC1)c1ccc([N+](=O)[O-])cc1

conformer,shape,relative energy (kJ/mol)
1,O1-C2-C3-C4 2°; C2-C3-C4-C5 70°; O1-C2-C8-C9 178°; C10-C11-N12-O13 0°,0.0
2,O1-C2-C3-C4 100°; C2-C3-C4-C5 -65°; O1-C2-C8-C9 177°; C10-C11-N12-O13 -177°,1.9
3,O1-C2-C3-C4 -100°; C2-C3-C4-C5 168°; O1-C2-C8-C9 -174°; C10-C11-N12-O13 -176°,1.9
4,O1-C2-C3-C4 -103°; C2-C3-C4-C5 63°; O1-C2-C8-C9 -171°; C10-C11-N12-O13 178°,1.9
5,O1-C2-C3-C4 -1°; C2-C3-C4-C5 -173°; O1-C2-C8-C9 -177°; C10-C11-N12-O13 0°,3.3

O=C(CC1CCC1)c1ccncc1

conformer,shape,relative energy (kJ/mol)
1,O1-C2-C3-C4 -2°; C2-C3-C4-C5 -175°; O1-C2-C8-C9 1°,0.0
2,O1-C2-C3-C4 101°; C2-C3-C4-C5 -168°; O1-C2-C8-C9 -6°,1.9
3,O1-C2-C3-C4 -1°; C2-C3-C4-C5 -172°; O1-C2-C8-C9 -178°,3.3

O=C(C[C@H]1CO1)[C@@H]1CO1

conformer,shape,relative energy (kJ/mol)
1,O1-C2-C3-C4 73°; C2-C3-C4-C5 -31°; O1-C2-C7-C8 -135°,0.0
2,O1-C2-C3-C4 12°; C2-C3-C4-C5 96°; O1-C2-C7-C8 -125°,3.8
3,O1-C2-C3-C4 -97°; C2-C3-C4-C5 85°; O1-C2-C7-C8 -129°,4.8
4,O1-C2-C3-C4 -113°; C2-C3-C4-C5 -147°; O1-C2-C7-C8 37°,10.9
5,O1-C2-C3-C4 108°; C2-C3-C4-C5 -12°; O1-C2-C7-C8 32°,13.2